# Isomers of C9H13ClO2 (calculated, isolated molecules, 298.15 K, machine-learned potential, ±2 kJ/mol)

{"isomer": "O=C1OC[C@@H](CCl)[C@@H]1C1CCC1", "delta_h_relative_to_the_lowest_isomer_listed_kj_per_mol": 0}
{"isomer": "O=C(/C=C/[C@@H](O)C1CCC1)CCl", "delta_h_relative_to_the_lowest_isomer_listed_kj_per_mol": 111}
{"isomer": "C=C[C@@H](CC(C)=O)OC/C=C\\Cl", "delta_h_relative_to_the_lowest_isomer_listed_kj_per_mol": 119}